Computed proton affinities of OCCBr (isolated molecules, 298.15 K, machine-learned potential, ±0.4 kcal/mol)

ion formed	atom	proton affinity (kcal/mol)
[OH2+]CCBr	O	183.4